Geometry, computed (isolated molecules, Å, at the energy minimum)

**c1nc(OC[C@@H]2CC[C@@H]3O[C@H]4CCC[C@H]4C[C@@H]23)c[nH]1, C15H22N2O2**

Rotational constants (GHz): 0.570, 0.257, 0.201

41
C15H22N2O2
C -1.4467 -1.3311 -2.2106
H 0.3392 1.2945 -3.2969
H 1.2997 0.4078 -0.9502
C 1.5081 3.2497 2.8425
H -2.3446 1.3033 -3.8784
H 3.3868 2.8193 0.2508
C 0.3387 -0.7714 1.6140
O 2.5296 0.3159 1.3995
H -1.7815 1.8224 -2.3059
C -1.8195 0.9712 -2.9849
C 0.1615 -1.0978 0.1345
H -1.5172 -1.9698 -3.0917
H -1.9371 -0.8075 0.3407
H -0.3801 0.8212 -0.6359
H -0.3711 0.0426 -4.3089
H 2.4064 4.7303 1.6489
H 2.2945 -1.6176 1.8610
C -2.5175 -0.2264 -2.3057
H -0.8163 -3.5529 0.9389
H -0.1491 0.1817 1.8299
H -1.0284 -1.5201 3.1519
H 0.6870 -1.2676 -2.5903
H -2.8705 0.0396 -1.3108
N 2.2510 3.7583 1.8365
C -0.1022 -0.5859 -2.2665
C -1.2805 -2.6232 1.2693
H -2.2865 -2.8537 1.6133
C -1.2572 -1.6430 0.1142
H 0.8296 -1.9288 -0.1302
C 0.2904 -0.0028 -0.9054
C -0.3932 0.4872 -3.3120
H 0.2867 -2.6174 2.7926
H 1.8131 -0.5035 3.1594
H 0.9977 3.8674 3.5597
C 2.7529 2.6980 1.1073
O -1.6095 -2.2281 -1.1176
C -0.4190 -1.9172 2.3422
N 1.4950 1.9320 2.8225
H -3.3820 -0.5793 -2.8642
C 2.2680 1.5894 1.7513
C 1.7740 -0.6867 2.0851

**c1nc(OC[C@@H]2CC[C@H]3O[C@@H]4CCC[C@@H]4C[C@@H]23)c[nH]1, C15H22N2O2**

Rotational constants (GHz): 0.698, 0.206, 0.168

41
C15H22N2O2
C 0.5571 2.3752 -1.4776
C 2.4655 -1.3554 3.0826
C 0.7093 0.0127 -1.1329
H 2.6755 0.1799 -2.0606
H 4.0756 -0.8969 1.7165
H 0.4316 -0.2833 -2.1500
C 2.1605 0.5560 -1.1781
H -4.0166 -1.9359 0.5982
C 2.2968 0.1235 1.1582
H -2.1371 2.0571 -1.0240
O 2.9611 0.0864 -0.0965
C 0.6385 -1.2042 -0.2185
C 1.0882 -0.8448 1.1917
H 3.7146 0.4410 2.8054
O -2.2149 0.0891 -0.3976
H 0.2679 -0.3443 1.7143
H 1.3127 -1.9656 -0.6188
H -6.2675 -1.6707 -0.5966
H 2.6971 2.5354 -1.9616
H 1.9710 1.1487 1.3645
C -0.1610 1.2245 -0.7694
C 2.0375 2.0916 -1.2186
H 1.8597 -0.8188 3.8164
H 3.0969 -2.0574 3.6252
H -6.2315 0.2338 -2.2550
C -4.2400 -1.1959 -0.1451
H 2.1443 -2.7088 1.4385
N -5.4691 -1.0885 -0.7647
H -0.1249 1.3988 0.3105
C -3.4957 -0.1904 -0.7058
C 1.5572 -2.0199 2.0518
H 0.3417 2.3254 -2.5491
N -4.2135 0.5105 -1.6288
C 3.2710 -0.3709 2.2323
H 2.3316 2.4901 -0.2471
H 0.2413 3.3564 -1.1248
H -0.3666 -1.6224 -0.2080
C -1.6066 1.1163 -1.1837
H 0.7320 -2.5811 2.4892
C -5.4017 -0.0610 -1.6381
H -1.6895 0.8635 -2.2441

**c1nc(OC[C@@H]2CCN[C@@H]3OCC[C@@H]3C2)cs1, C12H18N2O2S**

Rotational constants (GHz): 1.104, 0.168, 0.154

35
C12H18N2O2S
S -0.8065 -2.6870 -5.3949
C -1.0893 2.7239 2.3134
H -0.5611 0.9096 -0.7924
N 1.2623 0.0977 2.7119
H -0.9706 3.1318 0.1642
H 0.3543 -1.6195 3.4544
H 0.5011 -2.5159 -1.1738
H 1.7104 2.0761 2.6012
C 0.2526 -1.6776 1.3147
H -0.6822 -2.2404 1.2171
H 1.4981 -0.5431 -0.0096
H -1.2738 0.4001 0.7274
C 0.4897 1.6612 0.8857
H 1.3998 1.8130 0.3039
O 0.4013 -0.7811 -2.2859
C -0.6011 -2.4923 -3.7045
H -0.9499 -3.2291 -3.0050
C -0.0158 -1.1873 -5.6445
N 0.3783 -0.5705 -4.5691
H -2.0494 2.2344 2.1295
C -0.3211 0.5543 0.2113
C 0.0481 -1.3089 -3.4677
H 1.0650 -2.4066 1.3341
H -1.2745 3.6474 2.8610
H 0.1314 -0.7962 -6.6384
H -1.0691 -1.6836 -1.1539
C 0.4348 -0.7702 0.0960
H 0.3512 3.8061 1.1228
C 0.2122 -0.9171 2.6338
C -0.3172 2.9513 1.0161
O -0.2766 1.8641 3.1092
C 0.0170 -1.5344 -1.1417
H 1.6516 0.1243 3.6422
C 0.8678 1.4253 2.3490
H -0.7689 -0.4598 2.7825

**c1nc(OC[C@@H]2CCN[C@@H]3OCC[C@H]3C2)cs1, C12H18N2O2S**

Rotational constants (GHz): 0.945, 0.186, 0.185

35
C12H18N2O2S
H -2.8776 -0.6399 -1.8216
S 2.8194 4.7521 -0.8027
H 2.0728 0.7120 1.7004
O 1.0008 2.4813 1.6658
H -0.1518 -4.0898 0.6148
C -0.5891 -1.9966 0.1198
C 1.7040 4.3916 0.4388
H 1.0910 5.1394 0.9073
N -2.3578 -0.6783 -0.9530
C -2.0598 0.6827 -0.5123
H 0.5651 0.7601 -0.2928
H -1.4367 -2.0456 0.8063
N 2.6312 2.3186 -0.0407
H -1.3185 1.7959 1.1295
H 0.7784 -3.4353 -0.7453
H 0.6311 0.8270 2.7321
C 0.2070 0.3794 0.6673
H -0.4091 -0.8918 -1.7600
C 0.5007 -1.1276 0.7262
O -1.5011 -2.5920 -1.9866
C -1.1628 -1.4663 -1.1974
H 3.9986 2.7521 -1.5764
C -1.2733 0.7576 0.7949
C -0.1921 -3.4233 -0.2453
C 3.2569 3.1031 -0.8774
H -1.7642 0.1524 1.5616
H -1.0341 -4.5763 -1.9209
C 1.7538 3.0499 0.7074
H 0.6435 -1.4282 1.7694
C 1.0388 1.0524 1.7469
C -1.2936 -3.7819 -1.2255
H 1.4509 -1.3148 0.2192
H -1.4939 1.2457 -1.2713
H -3.0155 1.1889 -0.3796
H -2.2129 -4.0544 -0.6991

**c1nc(OC[C@@H]2CCN[C@H]3OCC[C@@H]3C2)cs1, C12H18N2O2S**

Rotational constants (GHz): 1.204, 0.170, 0.157

35
C12H18N2O2S
H 1.3807 -2.5945 1.5242
H -2.8866 0.7470 3.6581
C 3.8906 0.8312 -2.9850
H -3.0398 1.7878 1.4805
H 1.4082 -0.0201 1.5234
H 0.0924 0.1123 -2.5437
H 0.8891 1.1558 -0.4291
C 2.5284 2.7986 -3.2634
C 0.5949 -1.9410 1.1492
C 1.2335 -0.6467 0.6481
C 0.6771 -0.4365 -1.8060
H 2.2146 -0.8757 0.2278
H -0.5068 -2.5674 2.7484
N -0.3251 -1.6987 2.2610
C -1.0515 0.2776 -0.2054
O -2.4857 -1.1289 2.8998
C 2.5703 0.7037 -2.6448
S 4.1719 2.4230 -3.5343
H 0.1064 -2.4754 0.3184
H 2.1383 3.7823 -3.4678
H 0.3770 -1.4842 -1.8233
N 1.7987 1.8194 -2.7989
C -2.9369 0.7043 1.4896
H -1.5683 -0.5288 -0.7401
H 4.6605 0.0827 -2.9461
H -1.3842 1.2064 -0.6735
H -4.2810 -0.1361 3.0106
H -0.8289 0.8069 1.8824
O 2.0521 -0.4556 -2.2027
H -3.6012 0.2873 0.7294
H -2.0288 -1.8352 1.0291
C -1.5071 0.2353 1.2432
C -3.2287 0.0933 2.8525
C -1.5901 -1.1794 1.8061
C 0.4662 0.1491 -0.4179

**c1nc(OC[C@@H]2CCN[C@H]3OCC[C@H]3C2)cs1, C12H18N2O2S**

Rotational constants (GHz): 0.940, 0.214, 0.188

35
C12H18N2O2S
H 0.5454 -4.3702 0.5578
C -0.0524 2.4026 -1.3104
C -0.0271 -4.1472 -0.3239
O 0.7787 -1.9562 -0.7688
H 1.2561 2.5798 3.8493
H 0.3983 -0.8750 -2.4961
C -1.0483 1.2792 -1.5689
O 1.6391 2.5610 1.8434
C 1.0859 1.8450 0.7544
H 2.3186 1.2659 3.3072
S -1.1141 -5.2588 -1.0303
H 0.1889 0.0898 3.4544
H -0.6869 1.5160 2.8660
C -0.0187 -2.9970 -1.0664
H -2.1959 -4.3317 -3.0211
C 0.2410 0.9482 2.7866
C 1.4255 1.8484 3.0622
H -1.6239 0.6828 0.9333
H 1.2473 -0.2171 1.2903
H -1.6040 -0.7152 -1.1594
C 0.4872 -0.7126 -1.4221
C 0.4760 0.5572 1.3277
H 0.9166 2.1640 -1.7748
H 1.3698 -0.1074 -1.2288
C -0.7882 0.0401 0.6501
N -0.8461 -2.9761 -2.1528
H 1.9048 1.6183 0.0542
H -1.1078 1.1158 -2.6490
C -1.4829 -4.1127 -2.2429
H -0.9941 -0.9491 1.0651
N 0.1038 2.7015 0.1109
H -2.0322 1.6217 -1.2428
C -0.7743 -0.0616 -0.8790
H -0.4236 3.3013 -1.8021
H 0.4377 3.6497 0.2266